Conformers (computed, isolated molecules, atoms numbered as in the SMILES, hydrogens last, machine-learned potential, ±0.1 kcal/mol)

**CC#CC/C(=N/O)C(C)C**

{"conformer": "1", "shape": "C3-C4-C5-N6 118°; C5-N6-O7-H16 -178°; C4-C5-C8-C9 -27°", "relative_energy_kcal_per_mol": 0.00}
{"conformer": "2", "shape": "C3-C4-C5-N6 -118°; C5-N6-O7-H16 179°; C4-C5-C8-C9 -98°", "relative_energy_kcal_per_mol": 0.02}
{"conformer": "3", "shape": "C3-C4-C5-N6 106°; C5-N6-O7-H16 179°; C4-C5-C8-C9 34°", "relative_energy_kcal_per_mol": 1.09}
{"conformer": "4", "shape": "C3-C4-C5-N6 -122°; C5-N6-O7-H16 -179°; C4-C5-C8-C9 -115°", "relative_energy_kcal_per_mol": 1.25}
{"conformer": "5", "shape": "C3-C4-C5-N6 122°; C5-N6-O7-H16 180°; C4-C5-C8-C9 -117°", "relative_energy_kcal_per_mol": 1.25}

**CC#CC/C(=N\O)C(C)C**

{"conformer": "1", "shape": "C3-C4-C5-N6 164°; C5-N6-O7-H16 -178°; C4-C5-C8-C9 169°", "relative_energy_kcal_per_mol": 0.00}
{"conformer": "2", "shape": "C3-C4-C5-N6 85°; C5-N6-O7-H16 179°; C4-C5-C8-C9 55°", "relative_energy_kcal_per_mol": 0.90}
{"conformer": "3", "shape": "C3-C4-C5-N6 -110°; C5-N6-O7-H16 179°; C4-C5-C8-C9 -160°", "relative_energy_kcal_per_mol": 1.01}
{"conformer": "4", "shape": "C3-C4-C5-N6 -106°; C5-N6-O7-H16 -180°; C4-C5-C8-C9 -78°", "relative_energy_kcal_per_mol": 1.69}

**CC#CC/C(=N/O)C(N)=O**

{"conformer": "1", "shape": "C3-C4-C5-N6 -113°; C5-N6-O7-H16 179°; C4-C5-C8-N9 -152°; C5-C8-N9-H17 -17°; hydrogen bond N9-H···O7 2.00 Å", "relative_energy_kcal_per_mol": 0.00}
{"conformer": "2", "shape": "C3-C4-C5-N6 -113°; C5-N6-O7-H16 179°; C4-C5-C8-N9 -150°; C5-C8-N9-H17 -18°; hydrogen bond N9-H···O7 2.01 Å", "relative_energy_kcal_per_mol": 0.01}
{"conformer": "3", "shape": "C3-C4-C5-N6 113°; C5-N6-O7-H16 -179°; C4-C5-C8-N9 150°; C5-C8-N9-H17 176°; hydrogen bond N9-H···O7 2.01 Å", "relative_energy_kcal_per_mol": 0.01}
{"conformer": "4", "shape": "C3-C4-C5-N6 0°; C5-N6-O7-H16 180°; C4-C5-C8-N9 -178°; C5-C8-N9-H17 -180°; hydrogen bond N9-H···O7 1.91 Å", "relative_energy_kcal_per_mol": 0.67}

18
CC#CC/C(=N/O)C(N)=O conformer 1, 0.00 kcal/mol
C -3.150 0.418 -1.643
C -1.720 0.581 -1.399
C -0.536 0.711 -1.211
C 0.897 0.852 -0.947
C 1.260 0.258 0.387
N 1.637 1.091 1.280
O 1.969 0.498 2.509
C 1.180 -1.253 0.464
N 0.910 -1.807 1.665
O 1.314 -1.894 -0.561
H -3.399 -0.633 -1.773
H -3.447 0.952 -2.543
H -3.731 0.807 -0.809
H 1.182 1.902 -0.942
H 1.462 0.333 -1.720
H 2.228 1.259 3.032
H 1.022 -1.266 2.502
H 0.923 -2.810 1.709

18
CC#CC/C(=N/O)C(N)=O conformer 2, 0.01 kcal/mol
C -0.196 -2.555 -2.482
C 0.174 -1.274 -1.889
C 0.493 -0.218 -1.403
C 0.856 1.055 -0.778
C 0.146 1.228 0.538
N -0.722 2.165 0.581
O -1.359 2.292 1.827
C 0.602 0.300 1.645
N -0.309 -0.059 2.575
O 1.743 -0.119 1.618
H -1.027 -3.002 -1.940
H 0.642 -3.248 -2.451
H -0.496 -2.428 -3.520
H 1.930 1.077 -0.594
H 0.588 1.889 -1.422
H -1.946 3.034 1.673
H -1.146 0.483 2.685
H 0.028 -0.619 3.338

18
CC#CC/C(=N/O)C(N)=O conformer 3, 0.01 kcal/mol
C -0.925 1.696 2.994
C -0.890 1.406 1.564
C -0.857 1.178 0.381
C -0.792 0.860 -1.046
C -0.067 -0.439 -1.273
N -0.778 -1.400 -1.723
O -0.062 -2.593 -1.920
C 1.419 -0.407 -0.986
N 2.000 -1.552 -0.564
O 2.011 0.650 -1.096
H -0.146 1.143 3.515
H -0.767 2.757 3.176
H -1.885 1.415 3.423
H -0.258 1.650 -1.572
H -1.793 0.769 -1.464
H -0.743 -3.177 -2.260
H 2.997 -1.527 -0.439
H 1.535 -2.429 -0.708

18
CC#CC/C(=N/O)C(N)=O conformer 4, 0.67 kcal/mol
C -1.608 2.204 -2.851
C -1.152 1.086 -2.032
C -0.767 0.170 -1.350
C -0.311 -0.969 -0.561
C 0.404 -0.611 0.717
N 0.534 0.634 0.979
O 1.208 0.914 2.175
C 0.868 -1.826 1.495
N 1.487 -1.642 2.678
O 0.658 -2.930 1.022
H -2.236 2.877 -2.270
H -2.188 1.850 -3.701
H -0.762 2.773 -3.231
H -1.151 -1.616 -0.303
H 0.359 -1.597 -1.150
H 1.206 1.873 2.181
H 1.788 -2.466 3.165
H 1.661 -0.723 3.039

**CC#CC/C(=N\O)C(N)=O**

{"conformer": "1", "shape": "C3-C4-C5-N6 83°; C5-N6-O7-H16 180°; C4-C5-C8-N9 174°; C5-C8-N9-H17 176°", "relative_energy_kcal_per_mol": 0.00}
{"conformer": "2", "shape": "C3-C4-C5-N6 83°; C5-N6-O7-H16 180°; C4-C5-C8-N9 174°; C5-C8-N9-H17 3°", "relative_energy_kcal_per_mol": 0.00}
{"conformer": "3", "shape": "C3-C4-C5-N6 -85°; C5-N6-O7-H16 -179°; C4-C5-C8-N9 -172°; C5-C8-N9-H17 -176°", "relative_energy_kcal_per_mol": 0.00}
{"conformer": "4", "shape": "C3-C4-C5-N6 -85°; C5-N6-O7-H16 -179°; C4-C5-C8-N9 -172°; C5-C8-N9-H17 -174°", "relative_energy_kcal_per_mol": 0.00}
{"conformer": "5", "shape": "C3-C4-C5-N6 87°; C5-N6-O7-H16 179°; C4-C5-C8-N9 173°; C5-C8-N9-H17 5°", "relative_energy_kcal_per_mol": 0.01}

18
CC#CC/C(=N\O)C(N)=O conformer 1, 0.00 kcal/mol
C -0.969 -1.620 -3.045
C -1.047 -0.956 -1.748
C -1.118 -0.411 -0.675
C -1.170 0.242 0.634
C 0.199 0.668 1.079
N 0.792 1.745 0.732
O 0.020 2.511 -0.132
C 0.955 -0.235 2.016
N 2.225 0.135 2.285
O 0.422 -1.226 2.478
H -0.359 -1.043 -3.738
H -0.529 -2.610 -2.946
H -1.961 -1.731 -3.479
H -1.816 1.117 0.588
H -1.556 -0.454 1.377
H 0.580 3.274 -0.296
H 2.745 -0.401 2.953
H 2.585 0.996 1.918

18
CC#CC/C(=N\O)C(N)=O conformer 2, 0.00 kcal/mol
C 1.586 -2.953 1.276
C 0.560 -2.025 0.810
C -0.292 -1.263 0.429
C -1.312 -0.316 -0.026
C -0.686 0.952 -0.530
N -0.215 1.134 -1.704
O -0.338 0.002 -2.498
C -0.596 2.124 0.410
N 0.084 3.193 -0.055
O -1.114 2.070 1.510
H 2.159 -3.347 0.440
H 1.134 -3.791 1.804
H 2.274 -2.455 1.957
H -1.965 -0.054 0.804
H -1.903 -0.761 -0.825
H 0.047 0.285 -3.331
H 0.447 3.189 -0.989
H 0.130 4.014 0.518

18
CC#CC/C(=N\O)C(N)=O conformer 3, 0.00 kcal/mol
C 2.822 1.880 1.107
C 1.699 0.948 1.110
C 0.776 0.174 1.112
C -0.343 -0.770 1.078
C -1.079 -0.677 -0.227
N -2.008 0.157 -0.502
O -2.283 1.004 0.564
C -0.705 -1.638 -1.323
N -1.270 -1.400 -2.525
O 0.065 -2.554 -1.100
H 3.764 1.349 0.983
H 2.725 2.594 0.291
H 2.866 2.437 2.041
H 0.032 -1.787 1.174
H -1.035 -0.560 1.893
H -2.991 1.554 0.219
H -1.094 -2.047 -3.270
H -1.941 -0.662 -2.626

18
CC#CC/C(=N\O)C(N)=O conformer 4, 0.00 kcal/mol
C -2.866 -2.046 -0.648
C -1.491 -1.554 -0.639
C -0.353 -1.157 -0.632
C 1.025 -0.663 -0.592
C 1.094 0.679 0.077
N 0.908 1.807 -0.493
O 0.616 1.670 -1.845
C 1.416 0.724 1.546
N 1.306 1.936 2.131
O 1.740 -0.290 2.136
H -3.449 -1.569 0.137
H -2.890 -3.122 -0.481
H -3.345 -1.839 -1.602
H 1.420 -0.577 -1.603
H 1.643 -1.351 -0.018
H 0.515 2.580 -2.132
H 1.594 2.027 3.087
H 1.117 2.745 1.570

**CC#CC/C(=N/O)[S@@](C)=O**

{"conformer": "1", "shape": "C3-C4-C5-N6 -105°; C5-N6-O7-H16 176°; C4-C5-S8-C9 -102°", "relative_energy_kcal_per_mol": 0.00}
{"conformer": "2", "shape": "C3-C4-C5-N6 -105°; C5-N6-O7-H16 176°; C4-C5-S8-C9 -102°", "relative_energy_kcal_per_mol": 0.00}
{"conformer": "3", "shape": "C3-C4-C5-N6 -7°; C5-N6-O7-H16 176°; C4-C5-S8-C9 -106°", "relative_energy_kcal_per_mol": 1.03}
{"conformer": "4", "shape": "C3-C4-C5-N6 99°; C5-N6-O7-H16 175°; C4-C5-S8-C9 -111°", "relative_energy_kcal_per_mol": 1.26}

19
CC#CC/C(=N/O)[S@@](C)=O conformer 1, 0.00 kcal/mol
C -3.276 -0.765 -0.180
C -2.106 0.093 -0.339
C -1.141 0.800 -0.486
C 0.048 1.640 -0.645
C 1.229 1.043 0.064
N 1.619 1.548 1.166
O 2.705 0.834 1.695
S 2.090 -0.322 -0.768
C 1.346 -1.616 0.241
O 1.493 -0.410 -2.119
H -3.716 -0.643 0.808
H -4.033 -0.523 -0.923
H -3.004 -1.812 -0.306
H 0.285 1.733 -1.705
H -0.126 2.632 -0.229
H 2.938 1.352 2.469
H 1.744 -2.558 -0.129
H 1.637 -1.455 1.276
H 0.267 -1.573 0.113

19
CC#CC/C(=N/O)[S@@](C)=O conformer 2, 0.00 kcal/mol
C 0.267 -2.711 1.985
C 0.770 -1.582 1.208
C 1.190 -0.645 0.576
C 1.677 0.490 -0.210
C 0.584 1.066 -1.063
N 0.577 0.833 -2.314
O -0.538 1.419 -2.933
S -0.618 2.155 -0.245
C -1.909 0.903 -0.126
O -0.090 2.381 1.119
H 0.635 -3.653 1.581
H 0.585 -2.636 3.023
H -0.821 -2.736 1.965
H 2.486 0.177 -0.870
H 2.043 1.265 0.463
H -0.385 1.227 -3.861
H -2.175 0.586 -1.132
H -1.528 0.078 0.471
H -2.752 1.383 0.363

19
CC#CC/C(=N/O)[S@@](C)=O conformer 3, 1.03 kcal/mol
C -0.026 4.046 -0.079
C -0.354 2.646 0.172
C -0.624 1.489 0.370
C -0.962 0.094 0.624
C -0.358 -0.868 -0.357
N 0.267 -0.469 -1.391
O 0.735 -1.559 -2.146
S -0.668 -2.621 0.005
C 1.005 -2.942 0.592
O -1.550 -2.633 1.195
H 1.045 4.170 -0.223
H -0.332 4.670 0.759
H -0.533 4.404 -0.972
H -2.044 -0.052 0.615
H -0.650 -0.208 1.627
H 1.118 -1.126 -2.913
H 1.021 -3.981 0.911
H 1.702 -2.775 -0.225
H 1.207 -2.285 1.435

19
CC#CC/C(=N/O)[S@@](C)=O conformer 4, 1.26 kcal/mol
C -0.913 0.577 3.836
C -0.337 0.014 2.619
C 0.119 -0.465 1.611
C 0.668 -1.019 0.374
C 0.674 0.006 -0.725
N 1.748 0.637 -0.985
O 1.555 1.575 -2.013
S -0.925 0.340 -1.527
C -0.464 -0.407 -3.102
O -1.893 -0.584 -0.898
H -1.933 0.910 3.654
H -0.935 -0.168 4.629
H -0.330 1.428 4.184
H 0.059 -1.867 0.058
H 1.694 -1.351 0.524
H 2.406 2.019 -2.049
H 0.369 0.142 -3.532
H -0.214 -1.450 -2.925
H -1.347 -0.335 -3.733

**CC#CC/C(=N\O)c1ccc(C)cc1**

{"conformer": "1", "shape": "C3-C4-C5-N6 -96°; C5-N6-O7-H20 180°; C4-C5-C8-C9 -18°", "relative_energy_kcal_per_mol": 0.00}
{"conformer": "2", "shape": "C3-C4-C5-N6 97°; C5-N6-O7-H20 -180°; C4-C5-C8-C9 16°", "relative_energy_kcal_per_mol": 0.00}
{"conformer": "3", "shape": "C3-C4-C5-N6 96°; C5-N6-O7-H20 -180°; C4-C5-C8-C9 20°", "relative_energy_kcal_per_mol": 0.01}
{"conformer": "4", "shape": "C3-C4-C5-N6 -98°; C5-N6-O7-H20 180°; C4-C5-C8-C9 164°", "relative_energy_kcal_per_mol": 0.05}
{"conformer": "5", "shape": "C3-C4-C5-N6 -110°; C5-N6-O7-H20 -180°; C4-C5-C8-C9 -179°", "relative_energy_kcal_per_mol": 0.20}